## Tautomers, calculated (gas phase, 298.15 K, ±2 kJ/mol)

tautomer A: tautomer B | ΔH (A to B) (kJ/mol) | ΔG (A to B) (kJ/mol)
CC(O)=NCON=O: CC(=O)NCON=O | -52 | -55
C=C(O)NCON=O: CC(=O)NCON=O | -96 | -100
CSC(N)=C(O)OCOC(C)=O: CSC(N)C(=O)OCOC(C)=O | -86 | -85
C=C(O)OCOC(O)C(=N)SC: CSC(N)C(=O)OCOC(C)=O | -181 | -183
C=C(O)OCOC(O)=C(N)SC: CSC(N)C(=O)OCOC(C)=O | -188 | -191
C=C(O)OCOC(=O)C(N)SC: CSC(N)C(=O)OCOC(C)=O | -114 | -116
NCNC(CO)=C(O)O: NCNC(CO)C(=O)O | -84 | -81
C=CCNC(=O)CNC(=C)O: C=CCNC(=O)CNC(C)=O | -109 | -108
C=CCN=C(O)CN=C(C)O: C=CCNC(=O)CNC(C)=O | -111 | -110
C=CCN=C(O)CNC(C)=O: C=CCNC(=O)CNC(C)=O | -50 | -52
C=CCN=C(O)CNC(=C)O: C=CCNC(=O)CNC(C)=O | -165 | -168
OCC(O)C(O)=C(F)F: O=C(CO)C(O)C(F)F | -82 | -84
O=C(C(F)F)C(O)CO: O=C(CO)C(O)C(F)F | -20 | -21
OC=C(O)C(O)C(F)F: O=C(CO)C(O)C(F)F | -36 | -36
O=CC(O)C(O)C(F)F: O=C(CO)C(O)C(F)F | -8 | -9
C=C(O)OCBCl: CC(=O)OCBCl | -106 | -111
C=C(O)Nc1cccc(C(=O)OC)n1: COC(=O)c1cccc(NC(C)=O)n1 | -87 | -91
C=C(O)N=c1cccc(C(=O)OC)[nH]1: COC(=O)c1cccc(NC(C)=O)n1 | -134 | -137
COC(=O)c1cccc(=NC(C)=O)[nH]1: COC(=O)c1cccc(NC(C)=O)n1 | -31 | -33
COC(=O)c1cccc(N=C(C)O)n1: COC(=O)c1cccc(NC(C)=O)n1 | -21 | -25
CS(=O)CC(=O)C=C(O)C=C(O)O: CS(=O)CC(=O)C=C(O)CC(=O)O | -36 | -41
CS(=O)CC(O)=CC(O)=CC(=O)O: CS(=O)CC(=O)C=C(O)CC(=O)O | -24 | -26
CS(=O)C=C(O)C=C(O)CC(=O)O: CS(=O)CC(=O)C=C(O)CC(=O)O | -33 | -37
CS(=O)C=C(O)CC(O)=CC(=O)O: CS(=O)CC(=O)C=C(O)CC(=O)O | -12 | -16